## Computed acidities (gas phase, 298.15 K, machine-learned potential, ±0.5 kcal/mol)

### O=C(CCF)C(=O)CB(O)O

{"ion_formed": "O=C([CH-]B(O)O)C(=O)CCF", "atom": "C", "deprotonation_enthalpy_kcal_per_mol": 331.3}
{"ion_formed": "O=C([CH-]CF)C(=O)CB(O)O", "atom": "C", "deprotonation_enthalpy_kcal_per_mol": 333.1}
{"ion_formed": "O=C(CCF)C(=O)CB([O-])O", "atom": "O", "deprotonation_enthalpy_kcal_per_mol": 337.5}

### C#CC[SiH3]

{"ion_formed": "[C-]#CC[SiH3]", "atom": "C", "deprotonation_enthalpy_kcal_per_mol": 377.9}

### CC(=O)OCC(=O)COC(C)=O

{"ion_formed": "CC(=O)O[CH-]C(=O)COC(C)=O", "atom": "C", "deprotonation_enthalpy_kcal_per_mol": 352.7}
{"ion_formed": "[CH2-]C(=O)OCC(=O)COC(C)=O", "atom": "C", "deprotonation_enthalpy_kcal_per_mol": 359.0}